# Heats of reaction (calculated, isolated molecules, 298.15 K, ±0.6 kcal/mol)

{"reaction": "CN(C)C1NC1C=O + O ⇌ CN(C)C1NC1C(O)O", "type": "hydration of the carbonyl group", "delta_h_kcal_per_mol": -7.6, "delta_g_kcal_per_mol": 4.5}
{"reaction": "CN(C)C1NC1C=O + CN ⇌ CN=CC1NC1N(C)C + O", "type": "imine formation with methylamine", "delta_h_kcal_per_mol": -4.9, "delta_g_kcal_per_mol": -3.8}
{"reaction": "CN(C)C1NC1C=O + ClCl ⇌ CN(CCl)C1NC1C=O + Cl", "type": "chlorination of a saturated carbon", "delta_h_kcal_per_mol": -33.1, "delta_g_kcal_per_mol": -32.9}
{"reaction": "CN(C)C1NC1C=O + C ⇌ C=O + CC1NC1N(C)C", "type": "exchange of groups with methane", "delta_h_kcal_per_mol": 11.7, "delta_g_kcal_per_mol": 10.2}
{"reaction": "C=CC(C)OS(C)(=O)=O + ClCl ⇌ C=CC(C)(Cl)OS(C)(=O)=O + Cl", "type": "chlorination of a saturated carbon", "delta_h_kcal_per_mol": -27.2, "delta_g_kcal_per_mol": -25.3}
{"reaction": "C=CC(C)OS(C)(=O)=O + N ⇌ C=CC(C)N + CS(=O)(=O)O", "type": "exchange of methylsulfonyloxy for amino", "delta_h_kcal_per_mol": 1.5, "delta_g_kcal_per_mol": 0.1}
{"reaction": "C=CC(C)OS(C)(=O)=O + Br ⇌ CC(CCBr)OS(C)(=O)=O", "type": "addition of hydrogen bromide to the C=C bond", "delta_h_kcal_per_mol": -18.7, "delta_g_kcal_per_mol": -7.9}
{"reaction": "C=CC(C)OS(C)(=O)=O + BrBr ⇌ CC(OS(C)(=O)=O)C(Br)CBr", "type": "addition of bromine to the C=C bond", "delta_h_kcal_per_mol": -29.5, "delta_g_kcal_per_mol": -17.4}
{"reaction": "O=C1CC(CCO)N1 + ClCl ⇌ O=C1CC(C(Cl)CO)N1 + Cl", "type": "chlorination of a saturated carbon", "delta_h_kcal_per_mol": -30.8, "delta_g_kcal_per_mol": -30.1}
{"reaction": "O=C1CC(CCO)N1 ⇌ C=CC1CC(=O)N1 + O", "type": "loss of water", "delta_h_kcal_per_mol": 9.8, "delta_g_kcal_per_mol": -1.7}
{"reaction": "O=C1CC(CCO)N1 + C ⇌ CC1CC(=O)N1 + CCO", "type": "exchange of groups with methane", "delta_h_kcal_per_mol": 3.7, "delta_g_kcal_per_mol": 1.2}
{"reaction": "O=C1CC(CCO)N1 + C ⇌ CCC1CC(=O)N1 + CO", "type": "exchange of groups with methane", "delta_h_kcal_per_mol": 6.4, "delta_g_kcal_per_mol": 4.1}
{"reaction": "CS(=O)(=O)CC#N + C ⇌ CC#N + CS(C)(=O)=O", "type": "exchange of groups with methane", "delta_h_kcal_per_mol": -4.4, "delta_g_kcal_per_mol": -5.1}
{"reaction": "CS(=O)(=O)CC#N + C ⇌ C#N + CCS(C)(=O)=O", "type": "exchange of groups with methane", "delta_h_kcal_per_mol": 2.9, "delta_g_kcal_per_mol": 2.5}
{"reaction": "CS(=O)(=O)CC#N + ClCl ⇌ N#CCS(=O)(=O)CCl + Cl", "type": "chlorination of a saturated carbon", "delta_h_kcal_per_mol": -22.4, "delta_g_kcal_per_mol": -21.7}
{"reaction": "CS(=O)(=O)CC#N + ClCl ⇌ CS(=O)(=O)C(Cl)C#N + Cl", "type": "chlorination of a saturated carbon", "delta_h_kcal_per_mol": -20.0, "delta_g_kcal_per_mol": -19.5}
{"reaction": "CSc1csc(Br)n1 + OO ⇌ CS(=O)c1csc(Br)n1 + O", "type": "oxidation of the sulfur atom with hydrogen peroxide", "delta_h_kcal_per_mol": -50.3, "delta_g_kcal_per_mol": -48.7}
{"reaction": "CSc1csc(Br)n1 + ClCl ⇌ ClCSc1csc(Br)n1 + Cl", "type": "chlorination of a saturated carbon", "delta_h_kcal_per_mol": -27.1, "delta_g_kcal_per_mol": -26.1}
{"reaction": "CSc1csc(Br)n1 + O[N+](=O)[O-] ⇌ CSc1nc(Br)sc1[N+](=O)[O-] + O", "type": "nitration of the aromatic ring with nitric acid", "delta_h_kcal_per_mol": -25.7, "delta_g_kcal_per_mol": -23.9}
{"reaction": "CSc1csc(Br)n1 + Cl ⇌ CSc1csc(Cl)n1 + Br", "type": "exchange of bromine for chlorine", "delta_h_kcal_per_mol": 1.2, "delta_g_kcal_per_mol": 1.2}
{"reaction": "c1cnc2ccsc2c1 + O[N+](=O)[O-] ⇌ O=[N+]([O-])c1ccnc2ccsc12 + O", "type": "nitration of the aromatic ring with nitric acid", "delta_h_kcal_per_mol": -28.5, "delta_g_kcal_per_mol": -27.0}
{"reaction": "c1cnc2ccsc2c1 + ClCl ⇌ Clc1cc2ncccc2s1 + Cl", "type": "chlorination of the aromatic ring", "delta_h_kcal_per_mol": -25.8, "delta_g_kcal_per_mol": -25.4}
{"reaction": "c1cnc2ccsc2c1 + ClCl ⇌ Clc1csc2cccnc12 + Cl", "type": "chlorination of the aromatic ring", "delta_h_kcal_per_mol": -26.6, "delta_g_kcal_per_mol": -26.2}
{"reaction": "c1cnc2ccsc2c1 + O[N+](=O)[O-] ⇌ O=[N+]([O-])c1csc2cccnc12 + O", "type": "nitration of the aromatic ring with nitric acid", "delta_h_kcal_per_mol": -23.2, "delta_g_kcal_per_mol": -22.0}
{"reaction": "C=Cn1cnc(OC)n1 + ClCl ⇌ C=Cn1cnc(OCCl)n1 + Cl", "type": "chlorination of a saturated carbon", "delta_h_kcal_per_mol": -28.7, "delta_g_kcal_per_mol": -28.0}
{"reaction": "C=Cn1cnc(OC)n1 + Cl ⇌ COc1ncn(C(C)Cl)n1", "type": "addition of hydrogen chloride to the C=C bond", "delta_h_kcal_per_mol": -13.8, "delta_g_kcal_per_mol": -3.3}
{"reaction": "C=Cn1cnc(OC)n1 + [H][H] ⇌ CCn1cnc(OC)n1", "type": "hydrogenation of the C=C bond", "delta_h_kcal_per_mol": -29.2, "delta_g_kcal_per_mol": -21.0}
{"reaction": "C=Cn1cnc(OC)n1 + C=CC=C ⇌ COc1ncn(C2CC=CCC2)n1", "type": "Diels-Alder reaction with 1,3-butadiene", "delta_h_kcal_per_mol": -39.8, "delta_g_kcal_per_mol": -25.3}
{"reaction": "CC(C)(C)C1COCO1 + ClCl ⇌ CC(C)(CCl)C1COCO1 + Cl", "type": "chlorination of a saturated carbon", "delta_h_kcal_per_mol": -28.8, "delta_g_kcal_per_mol": -28.3}
{"reaction": "CC(C)(C)C1COCO1 + ClCl ⇌ CC(C)(C)C1OCOC1Cl + Cl", "type": "chlorination of a saturated carbon", "delta_h_kcal_per_mol": -33.8, "delta_g_kcal_per_mol": -33.1}
{"reaction": "CC(C)(C)C1COCO1 + C ⇌ CC + CC(C)C1COCO1", "type": "exchange of groups with methane", "delta_h_kcal_per_mol": 4.7, "delta_g_kcal_per_mol": 3.1}